**Bond lengths and angles (calculated, isolated molecules, atoms numbered as in the SMILES, hydrogens last)**

CO[C@H]1CC[C@H](C(=O)Cc2cc3ccccc3cn2)C1:

bond,length (Å)
C1-O2,1.407
O2-C3,1.421
C3-C4,1.517
C4-C5,1.528
C5-C6,1.560
C6-C7,1.514
C7=O8,1.213
C7-C9,1.524
C9-C10,1.503
C10:C11,1.373
C11:C12,1.413
C12:C13,1.417
C13:C14,1.371
C14:C15,1.415
C15:C16,1.371
C16:C17,1.415
C17:C18,1.416
C18:N19,1.312
C6-C20,1.542
C20-C3,1.529
N19:C10,1.365
C17:C12,1.413

angle,value (degrees)
C1-O2-C3,112.9
O2-C3-C4,107.0
O2-C3-C20,112.2
C4-C3-C20,102.8
C3-C4-C5,103.1
C4-C5-C6,104.3
C5-C6-C7,108.9
C5-C6-C20,105.3
C7-C6-C20,112.2
C6-C7-O8,122.3
C6-C7-C9,117.3
O8-C7-C9,120.4
C7-C9-C10,112.0
C9-C10-C11,121.1

CO[C@H]1CC[C@H](C(=O)Nc2ncnc(S)n2)C[C@@H]1C:

bond,length (Å)
C1-O2,1.409
O2-C3,1.417
C3-C4,1.525
C4-C5,1.525
C5-C6,1.523
C6-C7,1.505
C7=O8,1.211
C7-N9,1.402
N9-C10,1.369
C10:N11,1.344
N11:C12,1.324
C12:N13,1.333
N13:C14,1.332
C14-S15,1.745
C14:N16,1.333
C6-C17,1.533
C17-C18,1.526
C18-C19,1.521
C18-C3,1.523
N16:C10,1.331

angle,value (degrees)
C1-O2-C3,113.7
O2-C3-C4,111.8
O2-C3-C18,107.2
C4-C3-C18,111.5
C3-C4-C5,111.7
C4-C5-C6,109.8
C5-C6-C7,111.1
C5-C6-C17,109.7
C7-C6-C17,109.7
C6-C7-O8,123.4
C6-C7-N9,119.7
O8-C7-N9,116.8
C7-N9-C10,134.0
N9-C10-N11,113.8

CO[C@H]1CC[C@@H](C(=O)Nc2ncnc(S)n2)C[C@H]1C:

bond,length (Å)
C1-O2,1.408
O2-C3,1.419
C3-C4,1.526
C4-C5,1.524
C5-C6,1.525
C6-C7,1.505
C7=O8,1.210
C7-N9,1.404
N9-C10,1.367
C10:N11,1.344
N11:C12,1.323
C12:N13,1.333
N13:C14,1.332
C14-S15,1.746
C14:N16,1.333
C6-C17,1.536
C17-C18,1.527
C18-C19,1.521
C18-C3,1.526
N16:C10,1.332

angle,value (degrees)
C1-O2-C3,113.7
O2-C3-C4,112.1
O2-C3-C18,106.9
C4-C3-C18,110.7
C3-C4-C5,111.4
C4-C5-C6,110.0
C5-C6-C7,110.7
C5-C6-C17,110.3
C7-C6-C17,109.5
C6-C7-O8,123.5
C6-C7-N9,119.9
O8-C7-N9,116.6
C7-N9-C10,134.2
N9-C10-N11,113.8

CO[C@H]1CC[C@H](C(=O)O)[C@@H](S)[C@H]1CCCc1ccccc1:

bond,length (Å)
C1-O2,1.410
O2-C3,1.415
C3-C4,1.518
C4-C5,1.523
C5-C6,1.540
C6-C7,1.505
C7=O8,1.205
C7-O9,1.346
C6-C10,1.526
C10-S11,1.826
C10-C12,1.537
C12-C13,1.534
C13-C14,1.524
C14-C15,1.532
C15-C16,1.506
C16:C17,1.394
C17:C18,1.392
C18:C19,1.390
C19:C20,1.392
C20:C21,1.389
C12-C3,1.540
C21:C16,1.396

angle,value (degrees)
C1-O2-C3,113.3
O2-C3-C4,107.1
O2-C3-C12,113.7
C4-C3-C12,111.9
C3-C4-C5,111.1
C4-C5-C6,111.8
C5-C6-C7,107.7
C5-C6-C10,109.8
C7-C6-C10,111.4
C6-C7-O8,125.5
C6-C7-O9,112.0
O8-C7-O9,122.4
C6-C10-S11,113.0
C6-C10-C12,111.1